Computed reaction thermochemistry (gas phase, 298.15 K, ±2 kJ/mol)

reaction,type,heat of reaction (kJ/mol),Gibbs energy of reaction (kJ/mol)
CC(=O)OCOCN + ClCl (chlorine) ⇌ CC(=O)OC(Cl)OCN + Cl (hydrogen chloride),chlorination of a saturated carbon,-133.0,-130.1
CC(=O)OCOCS + C (methane) ⇌ CC (ethane) + O=COCOCS,exchange of groups with methane,43.4,42.4
CC(C)(C)COCC#N + C (methane) ⇌ C#N (hydrogen cyanide) + CCOCC(C)(C)C,exchange of groups with methane,21.3,18.4
CC(C)(C)COCCO + C (methane) ⇌ CCOCC(C)(C)C + CO (methanol),exchange of groups with methane,27.3,17.6
CC(C)(C)COCCl + O (water) ⇌ CC(C)(C)COCO + Cl (hydrogen chloride),exchange of chlorine for hydroxyl,6.7,8.8
CC(C)(C)COCN + C (methane) ⇌ CC (ethane) + CC(C)COCN,exchange of groups with methane,22.7,17.2